Geometry (computed, gas phase, Å, at the energy minimum):

32
C13H17NO
H 2.090 -1.003 -0.348
H 4.523 2.683 1.028
C 3.037 1.257 0.426
C 1.688 1.011 0.176
C -0.218 -1.710 -1.651
N -1.945 -2.169 0.136
H -4.419 -2.468 0.660
C 0.194 -0.990 0.671
C 3.473 2.513 0.839
H -2.286 -3.023 0.535
H 1.165 -0.204 -2.457
C -2.824 -1.154 -0.046
O -2.493 -0.076 -0.515
H -0.275 1.889 0.153
C 1.218 -0.346 -0.271
C 0.485 -0.354 -1.620
H -0.531 -0.239 0.978
C 0.777 2.058 0.347
H -4.478 -0.791 1.231
C 2.558 3.545 1.007
H 2.892 4.522 1.327
C 1.208 3.312 0.758
H 3.753 0.455 0.295
C -4.245 -1.430 0.382
H 0.652 -1.407 1.568
C -0.524 -2.062 -0.172
H -0.114 -3.045 0.054
H -4.911 -1.157 -0.433
H -1.127 -1.697 -2.248
H 0.444 -2.470 -2.066
H -0.259 0.441 -1.629
H 0.490 4.111 0.884

Structure: CC(=O)N[C@H]1CC[C@@H](c2ccccc2)C1

11
C4H3F2NS
C -0.015 -1.782 0.024
H -1.665 1.655 0.882
S 1.364 0.194 -0.740
F 0.141 2.472 1.139
H 1.889 -2.182 -1.003
F -0.888 2.453 -0.778
C -0.137 0.404 0.073
C -0.711 1.750 0.369
H -0.384 -2.772 0.233
N -0.751 -0.693 0.414
C 1.157 -1.498 -0.612

Structure: FC(F)c1nccs1

31
C11H16N2O2
H 0.491 1.692 1.592
C 1.487 -2.761 -0.268
C -2.218 2.451 -0.304
N -3.550 2.865 -0.183
H 1.034 -2.579 2.289
H -3.914 3.312 -1.008
C -1.417 2.291 0.825
H 1.689 -1.240 3.262
O 1.629 -0.850 1.290
H 2.329 1.423 -1.510
H 2.789 -2.246 2.306
H -3.730 3.422 0.636
H 0.015 1.418 -2.641
C -0.114 1.821 0.704
C 1.793 -1.803 2.340
C -0.846 -2.640 -0.520
H 1.601 -2.893 -1.345
H -0.902 -1.565 -0.335
C -0.382 1.666 -1.665
O 0.234 -3.238 0.179
H 2.385 1.147 0.237
H -1.817 2.531 1.803
H -1.751 -3.118 -0.159
C 0.426 1.505 -0.539
H -2.297 2.244 -2.441
C 1.661 -1.288 0.005
H -0.748 -2.804 -1.596
H 2.239 -3.355 0.248
N 1.750 -0.484 -0.972
C -1.685 2.129 -1.555
C 1.819 0.947 -0.674

Structure: COC/C(=N/Cc1ccc(N)cc1)OC

31
C11H16N2O2
H -3.132 0.362 2.871
H -0.944 1.187 2.526
H -0.701 3.496 -1.049
C -1.162 1.365 0.418
C -0.845 0.539 1.652
H 2.261 -3.103 0.644
H -2.444 3.336 -0.814
H -1.752 -1.059 -0.557
H 1.077 0.596 -2.398
H -3.423 0.258 1.119
H -1.535 4.556 0.128
H 5.015 -1.360 -0.861
H -1.419 -0.494 -2.191
H 4.561 -2.550 0.202
C 2.005 -2.290 -0.024
C 3.011 -1.648 -0.744
N -1.306 1.002 -0.785
C -3.012 -0.268 1.985
C 1.333 -0.217 -1.732
N 4.339 -2.079 -0.659
H -0.088 -2.385 0.427
O -1.655 -0.605 1.786
C 0.678 -1.892 -0.157
H 3.427 -0.105 -2.179
C -1.504 3.568 -0.319
H -3.553 -1.199 2.128
H 0.183 0.185 1.583
C 2.657 -0.605 -1.604
C 0.320 -0.853 -1.010
C -1.113 -0.405 -1.149
O -1.277 2.668 0.763

Structure: COC/C(=N\Cc1ccc(N)cc1)OC